Calculated conformers (isolated molecules, atoms numbered as in the SMILES, hydrogens last, ±0.4 kJ/mol)

COc1ccc(C/C([SiH3])=N/O)cc1:

conformer	shape	ΔE (kJ/mol)
1	C1-O2-C3-C4 0°; C5-C6-C7-C8 -123°; C6-C7-C8-Si9 62°; C8-N10-O11-H24 179°	0.00
2	C1-O2-C3-C4 179°; C5-C6-C7-C8 -66°; C6-C7-C8-Si9 -65°; C8-N10-O11-H24 -179°	0.03
3	C1-O2-C3-C4 -1°; C5-C6-C7-C8 -56°; C6-C7-C8-Si9 -62°; C8-N10-O11-H24 -178°	0.20
4	C1-O2-C3-C4 -1°; C5-C6-C7-C8 -66°; C6-C7-C8-Si9 -65°; C8-N10-O11-H24 -180°	0.44

CP(C)/C(CB(O)O)=N/O:

conformer	shape	ΔE (kJ/mol)
1	C1-P2-C4-C5 -64°; P2-C4-C5-B6 107°; C4-C5-B6-O7 -124°; C5-B6-O7-H19 -179°; C5-B6-O8-H20 0°; hydrogen bond O8-H···O10 1.92 Å	0.00
2	C1-P2-C4-C5 172°; P2-C4-C5-B6 100°; C4-C5-B6-O7 -128°; C5-B6-O7-H19 -179°; C5-B6-O8-H20 1°; hydrogen bond O8-H···O10 1.92 Å	3.68
3	C1-P2-C4-C5 -178°; P2-C4-C5-B6 -99°; C4-C5-B6-O7 -58°; C5-B6-O7-H19 0°; C5-B6-O8-H20 -4°; hydrogen bond O7-H···O10 1.94 Å	14.70
4	C1-P2-C4-C5 -133°; P2-C4-C5-B6 -98°; C4-C5-B6-O7 -59°; C5-B6-O7-H19 0°; C5-B6-O8-H20 -2°; hydrogen bond O7-H···O10 1.98 Å	23.43